One bond to hydrogen stretched or pressed: calculated positions (nm) and forces (kJ/mol/nm, ±9); atoms in the order of the SMILES, hydrogens last

molecule,bond,relaxed length (nm),length (nm),"force on H, away from its neighbour (kJ/mol/nm)",energy above the relaxed shape (kJ/mol)
CC#CCOCc1ccc(Cl)cc1,C6–H20,0.1088,0.1415,-4272,95.2

# CC#CCOCc1ccc(Cl)cc1

atom x y z Fx Fy Fz
C1 0.1925 -0.0417 0.3889 -4 21 17
C2 0.1800 0.0175 0.2560 5 8 -30
C3 0.1714 0.0666 0.1461 1 -28 51
C4 0.1602 0.1250 0.0121 21 -90 17
O5 0.0488 0.2115 -0.0024 -447 133 -21
C6 -0.0755 0.1467 0.0188 -2181 2481 -409
C7 -0.1024 0.0378 -0.0819 -134 314 -9
C8 -0.1303 -0.0922 -0.0411 -9 34 69
C9 -0.1549 -0.1928 -0.1341 20 30 -12
C10 -0.1501 -0.1619 -0.2691 2 -2 -15
Cl11 -0.1793 -0.2863 -0.3861 -4 14 8
C12 -0.1214 -0.0329 -0.3126 11 -21 19
C13 -0.0979 0.0663 -0.2184 32 -10 -42
H14 0.0946 -0.0655 0.4299 -6 2 0
H15 0.2423 0.0269 0.4573 -9 -9 -15
H16 0.2505 -0.1336 0.3844 8 -10 -2
H17 0.1561 0.0447 -0.0620 2 5 3
H18 0.2474 0.1864 -0.0090 -13 14 -8
H19 -0.0801 0.1053 0.1200 -173 238 -7
H20 -0.1721 0.2495 0.0079 2910 -3107 360
H21 -0.1324 -0.1156 0.0646 -4 -4 1
H22 -0.1766 -0.2937 -0.1026 -2 -19 8
H23 -0.1180 -0.0115 -0.4184 0 8 2
H24 -0.0745 0.1668 -0.2509 -28 -3 14